Calculated isomers (gas phase, 298.15 K)

**C8H7N5O2S (±3 kJ/mol)**

isomer,relative enthalpy (kJ/mol)
Nc1[nH]c(C(=O)Nc2ncns2)cc1C=O,0
O=C(O)N1CNCc2c1ncc1nsnc21,24
O=S(=O)(Nc1ncncn1)c1ccccn1,117
Cc1c[nH]nc1C(=O)N(C=O)c1nncs1,173
Nc1cc(S(=O)(=O)c2ccnnc2)ncn1,233
O=S(=O)(Nc1cnncn1)c1ccccn1,236
O=S(=O)(Nc1nccnn1)c1cccnc1,240
O/N=C/c1cc(S)nc(Oc2ncn[nH]2)c1,270
O=S(=O)(Nc1ccncc1)c1cnncn1,274
O=S(=O)(Nc1cnnnc1)c1ccncc1,337
C=C/C=C/c1nc(C#N)nnc1S(N)(=O)=O,356
O=[N+]([O-])[C@H](Nc1ccccc1)c1nnns1,474

**C8H12O2 (±0.8 kJ/mol)**

isomer,relative enthalpy (kJ/mol)
C=CCO/C=C\CC(C)=O,0
C=CCO/C=C/CC(C)=O,0

**C9H14O (±0.8 kJ/mol)**

isomer,relative enthalpy (kJ/mol)
C=CCC/C(O)=C/C(=C)C,0
C=CCC/C(O)=C\C(=C)C,13

**C7H16N2O4S (±1 kJ/mol)**

isomer,relative enthalpy (kJ/mol)
CCO[C@H]1NC[C@@H](S(N)(=O)=O)C[C@H]1O,0
CCO[C@H]1NC[C@@H](S(N)(=O)=O)C[C@@H]1O,1
CCO[C@H]1NC[C@H](S(N)(=O)=O)C[C@H]1O,2
CCO[C@H]1NC[C@H](S(N)(=O)=O)C[C@@H]1O,7

**C6H4F3NO2 (±0.9 kJ/mol)**

isomer,relative enthalpy (kJ/mol)
N#C/C=C/[C@H](C=O)OC(F)(F)F,0
N#C/C=C\[C@H](C=O)OC(F)(F)F,4

**C6H8O6S (±1 kJ/mol)**

isomer,relative enthalpy (kJ/mol)
CS(=O)(=O)[C@H]1C[C@H](C(=O)O)OC1=O,0
CS(=O)(=O)[C@H]1C[C@@H](C(=O)O)OC1=O,3